Computed reaction thermochemistry (isolated molecules, 298.15 K, machine-learned potential, ±4 kJ/mol)

reaction: ΔH (kJ/mol); ΔG (kJ/mol)
CSc1cccc(S(=O)(=O)NCC(C)(C)C)c1 + methane, C → ethane, CC + CSc1cccc(S(=O)(=O)NCC(C)C)c1: 23.1; 16.2
CSc1cccc(S(=O)(=O)NCC(C)(C)C)c1 + chlorine, ClCl → CC(C)(C)CNS(=O)(=O)c1cccc(SCCl)c1 + hydrogen chloride, Cl: -106.8; -102.5
CSc1cccc(S(=O)(=O)NCC(C)(C)C)c1 + nitric acid, O[N+](=O)[O-] → CSc1cc(S(=O)(=O)NCC(C)(C)C)ccc1[N+](=O)[O-] + water, O: -96.2; -90.9
CSc1cccc(S(=O)(=O)NCC(C)(C)C)c1 + hydrogen peroxide, OO → CS(=O)c1cccc(S(=O)(=O)NCC(C)(C)C)c1 + water, O: -208.7; -202.7
CSc1cccc(S(=O)(=O)NCC(C)(C)C)c1 + nitric acid, O[N+](=O)[O-] → CSc1ccc([N+](=O)[O-])c(S(=O)(=O)NCC(C)(C)C)c1 + water, O: -104.4; -95.8
CSc1cccc(S(=O)(=O)NCC(C)(C)C)c1 + chlorine, ClCl → CSc1cc(S(=O)(=O)NCC(C)(C)C)ccc1Cl + hydrogen chloride, Cl: -118.3; -115.1
CSc1cccc(S(=O)(=O)NCC(C)(C)C)c1 + chlorine, ClCl → CSc1cccc(S(=O)(=O)NC(Cl)C(C)(C)C)c1 + hydrogen chloride, Cl: -132.0; -128.1
CSc1cccc(S(=O)(=O)NCC(C)(C)C)c1 + chlorine, ClCl → CSc1cc(Cl)cc(S(=O)(=O)NCC(C)(C)C)c1 + hydrogen chloride, Cl: -119.0; -116.3